Geometry, calculated (isolated molecules, Å, at the energy minimum):

COC(=O)/C(C)=C\CCl, C6H9ClO2:

Rotational constants (GHz): 2.587, 0.655, 0.559

18
COC(=O)/C(C)=C\CCl C6H9ClO2
C -0.310 -1.766 -0.052
H 1.462 -1.548 -1.265
H 0.662 3.674 0.568
C -0.554 -0.492 0.287
C 0.835 2.862 -0.128
Cl 1.529 -3.702 -0.301
H -2.336 0.543 0.891
C 0.210 0.624 -0.334
H 0.232 -2.630 -1.931
C -1.595 -0.138 1.308
H -1.144 0.364 2.163
H -2.101 -1.036 1.654
C 0.704 -2.278 -1.017
H -0.902 -2.535 0.433
O 0.123 1.741 0.407
H 0.458 3.111 -1.116
H 1.896 2.635 -0.200
O 0.831 0.574 -1.369

COC(=O)/C(C)=C/F, C5H7FO2:

Rotational constants (GHz): 3.768, 1.305, 0.981

15
COC(=O)/C(C)=C/F C5H7FO2
H 2.170 -1.536 0.242
F -0.508 -2.242 -2.095
C 0.139 0.388 0.379
C 1.782 -1.199 -0.717
H -2.450 2.034 1.328
C -1.384 1.849 1.369
C -0.664 -1.238 -1.228
H -1.687 -0.911 -1.136
H -0.828 2.730 1.059
H 2.420 -0.381 -1.048
H -1.079 1.571 2.374
O 1.023 0.905 1.016
H 1.841 -2.012 -1.434
O -1.148 0.768 0.461
C 0.373 -0.725 -0.568

COC(=O)/C(C)=C/P(C)C, C7H13O2P:

Rotational constants (GHz): 2.054, 0.578, 0.487

23
COC(=O)/C(C)=C/P(C)C C7H13O2P
O -2.207 0.872 -2.052
C 0.345 -0.484 0.043
H -3.952 -0.990 -1.636
C -0.202 0.251 -0.938
C 0.566 1.170 -1.837
H 1.824 -2.584 1.652
H 3.263 1.222 1.702
C -1.667 0.213 -1.195
H 1.634 0.968 -1.774
H 1.515 1.294 2.019
H -0.307 -1.130 0.621
C 2.057 -1.559 1.940
H -4.146 -1.363 0.100
H -4.185 0.327 -0.477
O -2.340 -0.619 -0.381
C 2.274 1.147 1.251
P 2.117 -0.500 0.442
H 2.181 1.933 0.503
H 3.037 -1.559 2.414
H 1.314 -1.212 2.659
C -3.749 -0.658 -0.621
H 0.390 2.212 -1.568
H 0.239 1.052 -2.868

COC(=O)/C(C)=C\[S@@](C)=O, C6H10O3S:

Rotational constants (GHz): 2.083, 0.685, 0.576

20
COC(=O)/C(C)=C\[S@@](C)=O C6H10O3S
S 0.681 -0.226 2.341
C -0.107 0.912 -0.120
H 2.043 -1.422 0.784
O -0.326 -1.461 -0.026
C 2.221 -0.946 1.744
O 1.031 0.563 3.546
C -0.652 -0.408 -0.525
H -1.361 2.301 -1.157
H 0.928 1.956 1.405
H 2.517 -1.680 2.490
C -0.301 2.087 -1.030
H -2.810 -1.298 -2.725
H -1.342 -2.216 -2.285
H 0.191 2.967 -0.621
H 2.965 -0.155 1.681
H -2.642 -2.017 -1.098
H 0.105 1.884 -2.020
O -1.551 -0.301 -1.510
C -2.121 -1.548 -1.928
C 0.530 1.009 1.054